Reaction energies (calculated, gas phase, 298.15 K, from a machine-learned potential, ±3 kJ/mol)

reaction: type; reaction enthalpy (kJ/mol)
COC1CCNC1C#N + C -> C#N + COC1CCNC1C: exchange of groups with methane; 28.8
COC1CCNC1C#N + ClCl -> COC1CC(Cl)NC1C#N + Cl: chlorination of a saturated carbon; -141.4
COC1CCNC1C#N + ClCl -> COC1CCNC1(Cl)C#N + Cl: chlorination of a saturated carbon; -127.0
COC1CCNC1C#N + O -> COC1CCNC1C(N)=O: addition of water to the C≡N bond; -96.3
COC1CCNC1CO + ClCl -> COC1(Cl)CCNC1CO + Cl: chlorination of a saturated carbon; -139.4
COC1CCNC1CO -> COC1CCNC1C=O + [H][H]: loss of hydrogen from the alcohol; 83.2
COC1CCNC1CO + C -> CO + COC1CCNC1C: exchange of groups with methane; 34.2
COC1CCNC1CO + ClCl -> OCC1NCCC1OCCl + Cl: chlorination of a saturated carbon; -134.5
COC1CCNC1CO -> C=C1NCCC1OC + O: loss of water; 18.8
COC1CCNCS1 + ClCl -> COC1SCNCC1Cl + Cl: chlorination of a saturated carbon; -126.0
COC1CCNCS1 + OO -> COC1CCNCS1=O + O: oxidation of the sulfur atom with hydrogen peroxide; -215.8
COC1CCNCS1 + ClCl -> COC1CCNC(Cl)S1 + Cl: chlorination of a saturated carbon; -122.0